Geometry of COCOCc1ccccc1, C9H12O2 (calculated, isolated molecules, Å, at the energy minimum):

23
C9H12O2
C 1.9680 3.1693 -0.0620
O 0.7615 2.4790 -0.3324
C 0.9732 1.2916 -1.0351
O 1.6928 0.3377 -0.3025
C 0.9892 -0.1253 0.8471
C -0.2413 -0.9182 0.4954
C -1.4897 -0.5526 0.9882
C -2.6232 -1.2956 0.6680
C -2.5134 -2.4057 -0.1592
C -1.2678 -2.7728 -0.6637
C -0.1391 -2.0340 -0.3367
H 2.5065 3.3813 -0.9898
H 2.6170 2.5925 0.5973
H 1.6965 4.1041 0.4183
H 1.5707 1.4704 -1.9318
H -0.0193 0.9222 -1.2950
H 0.7177 0.7169 1.4868
H 1.7055 -0.7483 1.3797
H -1.5753 0.3213 1.6209
H -3.5879 -1.0013 1.0566
H -3.3917 -2.9820 -0.4136
H -1.1793 -3.6369 -1.3071
H 0.8295 -2.3137 -0.7294

Rotational constants (GHz): 2.739, 0.578, 0.536